Electron affinities of radicals, calculated (isolated molecules, 298.15 K, from a machine-learned potential, ±0.6 kcal/mol)

radical                    anion                       electron affinity (kcal/mol)
[CH2]C(=O)OCc1cccc(OOC)c1  [CH2-]C(=O)OCc1cccc(OOC)c1  47.5